Relaxed molecules: computed positions (Å); atoms in the order of the SMILES, hydrogens last

Positions:
C1 -4.028 1.028 0.643
N2 -2.856 0.212 0.399
C3 -2.815 -1.075 1.061
C4 -1.693 0.794 -0.001
N5 -1.756 2.071 -0.424
C6 -0.609 2.586 -0.853
C7 0.587 1.886 -0.875
C8 0.547 0.575 -0.401
C9 1.755 -0.280 -0.345
C10 1.792 -1.372 0.524
C11 2.919 -2.179 0.593
C12 4.023 -1.912 -0.212
C13 3.990 -0.833 -1.088
C14 2.865 -0.019 -1.152
N15 -0.587 0.034 0.045
H16 -4.914 0.408 0.522
H17 -4.027 1.442 1.656
H18 -4.057 1.847 -0.064
H19 -2.489 -0.989 2.103
H20 -3.817 -1.500 1.043
H21 -2.131 -1.738 0.544
H22 -0.649 3.615 -1.189
H23 1.500 2.355 -1.205
H24 0.927 -1.573 1.138
H25 2.939 -3.017 1.275
H26 4.898 -2.543 -0.162
H27 4.838 -0.626 -1.726
H28 2.846 0.804 -1.851

Bonds of each atom but hydrogen, with their lengths:
C1: N2 1.449, H16 1.088, H17 1.094, H18 1.082
N2: C1 1.449, C3 1.448, C4 1.361
C3: N2 1.448, H19 1.095, H20 1.089, H21 1.084
C4: N2 1.361, N5 1.347, N15 1.343
N5: C4 1.347, C6 1.328
C6: N5 1.328, C7 1.386, H22 1.083
C7: C6 1.386, C8 1.395, H23 1.078
C8: C7 1.395, C9 1.481, N15 1.333
C9: C8 1.481, C10 1.396, C14 1.397
C10: C9 1.396, C11 1.388, H24 1.080
C11: C10 1.388, C12 1.392, H25 1.081
C12: C11 1.392, C13 1.390, H26 1.080
C13: C12 1.390, C14 1.390, H27 1.081
C14: C9 1.397, C13 1.390, H28 1.080
N15: C4 1.343, C8 1.333

Aromatic bonds: C4:N5, C4:N15, N5:C6, C6:C7, C7:C8, C8:N15, C9:C10, C9:C14, C10:C11, C11:C12, C12:C13, C13:C14

SMILES: CN(C)c1nccc(-c2ccccc2)n1


Positions:
C1 2.859 -1.548 0.237
C2 3.182 -0.240 0.906
C3 2.406 0.184 2.119
C4 2.222 0.934 0.830
C5 0.978 0.856 0.036
C6 -0.201 0.411 0.486
C7 -1.443 0.296 -0.287
C8 -1.507 0.502 -1.670
C9 -2.706 0.388 -2.357
C10 -3.864 0.058 -1.661
Cl11 -5.360 -0.091 -2.520
C12 -3.832 -0.159 -0.293
C13 -2.623 -0.041 0.381
H14 3.188 -1.552 -0.802
H15 1.787 -1.734 0.249
H16 3.352 -2.373 0.752
H17 4.228 0.034 0.896
H18 2.924 0.682 2.924
H19 1.610 -0.475 2.433
H20 2.713 1.898 0.779
H21 1.062 1.196 -0.991
H22 -0.278 0.110 1.525
H23 -0.612 0.745 -2.225
H24 -2.749 0.546 -3.425
H25 -4.739 -0.419 0.233
H26 -2.596 -0.209 1.449

Bonds of each atom but hydrogen, with their lengths:
C1: C2 1.504, H14 1.090, H15 1.088, H16 1.090
C2: C1 1.504, C3 1.501, C4 1.518, H17 1.081
C3: C2 1.501, C4 1.503, H18 1.079, H19 1.080
C4: C2 1.518, C3 1.503, C5 1.478, H20 1.083
C5: C4 1.478, C6 1.338, H21 1.085
C6: C5 1.338, C7 1.467, H22 1.084
C7: C6 1.467, C8 1.400, C13 1.397
C8: C7 1.400, C9 1.387, H23 1.081
C9: C8 1.387, C10 1.391, H24 1.080
C10: C9 1.391, Cl11 1.732, C12 1.385
Cl11: C10 1.732
C12: C10 1.385, C13 1.389, H25 1.080
C13: C7 1.397, C12 1.389, H26 1.081

Double bond: C5=C6
Aromatic bonds: C7:C8, C7:C13, C8:C9, C9:C10, C10:C12, C12:C13

SMILES: C[C@@H]1C[C@@H]1/C=C/c1ccc(Cl)cc1


Positions:
N1 -0.755 3.470 0.424
C2 -0.630 2.070 0.129
O3 -0.824 1.878 -1.273
C4 0.793 1.637 0.526
C5 1.111 0.211 0.184
C6 1.610 -0.127 -1.076
C7 1.859 -1.452 -1.416
C8 1.616 -2.456 -0.486
C9 1.937 -3.879 -0.826
F10 1.165 -4.741 -0.154
F11 3.209 -4.185 -0.528
F12 1.776 -4.132 -2.130
C13 1.133 -2.138 0.779
C14 0.882 -0.813 1.105
C15 -1.684 1.335 0.930
C16 -3.107 1.327 0.447
C17 -2.303 0.057 0.450
H18 -0.139 4.003 -0.176
H19 -1.703 3.768 0.229
H20 -0.579 0.975 -1.496
H21 1.489 2.305 0.015
H22 0.900 1.804 1.597
H23 1.813 0.657 -1.794
H24 2.243 -1.702 -2.394
H25 0.951 -2.921 1.500
H26 0.500 -0.567 2.086
H27 -1.546 1.429 1.999
H28 -3.892 1.442 1.179
H29 -3.295 1.774 -0.517
H30 -2.532 -0.695 1.190
H31 -2.000 -0.337 -0.509

Bonds of each atom but hydrogen, with their lengths:
N1: C2 1.436, H18 1.012, H19 1.013
C2: N1 1.436, O3 1.428, C4 1.539, C15 1.514
O3: C2 1.428, H20 0.962
C4: C2 1.539, C5 1.501, H21 1.092, H22 1.089
C5: C4 1.501, C6 1.397, C14 1.396
C6: C5 1.397, C7 1.390, H23 1.082
C7: C6 1.390, C8 1.390, H24 1.080
C8: C7 1.390, C9 1.498, C13 1.391
C9: C8 1.498, F10 1.338, F11 1.342, F12 1.338
F10: C9 1.338
F11: C9 1.342
F12: C9 1.338
C13: C8 1.391, C14 1.387, H25 1.080
C14: C5 1.396, C13 1.387, H26 1.081
C15: C2 1.514, C16 1.503, C17 1.499, H27 1.082
C16: C15 1.503, C17 1.503, H28 1.079, H29 1.079
C17: C15 1.499, C16 1.503, H30 1.080, H31 1.080

Aromatic bonds: C5:C6, C5:C14, C6:C7, C7:C8, C8:C13, C13:C14

SMILES: N[C@@](O)(Cc1ccc(C(F)(F)F)cc1)C1CC1


Positions:
N1 0.885 -2.519 -1.556
C2 0.269 -1.337 -1.229
C3 0.426 -0.659 -0.075
C4 -0.325 0.531 0.207
C5 -0.229 1.274 1.328
C6 -1.045 2.468 1.489
O7 -1.021 3.199 2.459
H8 0.962 -2.740 -2.531
H9 1.686 -2.784 -1.011
H10 -0.437 -0.979 -1.969
H11 1.130 -1.012 0.671
H12 -1.027 0.857 -0.556
H13 0.448 1.016 2.134
H14 -1.722 2.684 0.640

Bonds of each atom but hydrogen, with their lengths:
N1: C2 1.372, H8 1.003, H9 1.004
C2: N1 1.372, C3 1.348, H10 1.084
C3: C2 1.348, C4 1.435, H11 1.085
C4: C3 1.435, C5 1.348, H12 1.087
C5: C4 1.348, C6 1.455, H13 1.084
C6: C5 1.455, O7 1.215, H14 1.107
O7: C6 1.215

Double bonds: C2=C3, C4=C5, C6=O7

SMILES: N/C=C/C=C/C=O


Positions:
N1 -1.699 -1.512 -2.191
C2 -0.999 -1.448 -1.272
C3 -0.089 -1.267 -0.173
C4 0.836 -0.085 -0.203
C5 0.152 1.129 0.379
C6 -0.595 2.045 -0.478
O7 0.711 2.380 0.006
N8 -0.198 -2.134 0.767
O9 0.685 -1.864 1.798
H10 1.113 0.131 -1.233
H11 1.732 -0.317 0.366
H12 -0.124 1.052 1.424
H13 -0.651 1.844 -1.540
H14 -1.400 2.633 -0.059
H15 0.523 -2.589 2.406

Bonds of each atom but hydrogen, with their lengths:
N1: C2 1.157
C2: N1 1.157, C3 1.438
C3: C2 1.438, C4 1.501, N8 1.283
C4: C3 1.501, C5 1.510, H10 1.088, H11 1.086
C5: C4 1.510, C6 1.460, O7 1.420, H12 1.084
C6: C5 1.460, O7 1.433, H13 1.082, H14 1.081
O7: C5 1.420, C6 1.433
N8: C3 1.283, O9 1.384
O9: N8 1.384, H15 0.960

Double bond: C3=N8
Triple bond: N1#C2

SMILES: N#C/C(C[C@@H]1CO1)=N/O


Positions:
O1 1.483 1.295 -2.756
N2 1.119 0.240 -2.309
C3 0.829 0.274 -0.847
F4 1.100 1.499 -0.311
C5 -0.623 -0.098 -0.661
C6 -0.966 -0.541 0.736
C7 -0.214 -0.147 1.924
O8 -0.054 -1.452 1.345
H9 1.495 -0.468 -0.402
H10 -1.238 0.758 -0.947
H11 -0.850 -0.914 -1.350
H12 -2.007 -0.813 0.871
H13 -0.712 -0.140 2.885
H14 0.641 0.507 1.823

Bonds of each atom but hydrogen, with their lengths:
O1: N2 1.202
N2: O1 1.202, C3 1.491
C3: N2 1.491, F4 1.364, C5 1.510, H9 1.092
F4: C3 1.364
C5: C3 1.510, C6 1.505, H10 1.092, H11 1.092
C6: C5 1.505, C7 1.460, O8 1.426, H12 1.084
C7: C6 1.460, O8 1.437, H13 1.082, H14 1.081
O8: C6 1.426, C7 1.437

Double bond: O1=N2

SMILES: O=N[C@@H](F)C[C@@H]1CO1


Positions:
C1 -4.076 -1.618 0.756
C2 -2.754 -1.817 0.856
C3 -2.128 -2.878 1.702
C4 -1.876 -0.942 0.087
N5 -0.603 -1.043 0.150
C6 0.125 -0.169 -0.678
O7 -0.149 0.051 -1.836
C8 1.329 0.421 0.006
N9 1.988 1.336 -0.880
C10 2.965 2.159 -0.430
C11 3.547 3.106 -1.449
O12 3.344 2.133 0.729
H13 -4.473 -0.833 0.127
H14 -4.781 -2.233 1.296
H15 -2.889 -3.448 2.230
H16 -1.445 -2.434 2.425
H17 -1.536 -3.556 1.088
H18 -2.351 -0.187 -0.545
H19 1.017 0.918 0.927
H20 1.982 -0.400 0.314
H21 1.647 1.382 -1.825
H22 4.624 2.959 -1.483
H23 3.360 4.126 -1.119
H24 3.131 2.969 -2.445

Bonds of each atom but hydrogen, with their lengths:
C1: C2 1.341, H13 1.081, H14 1.080
C2: C1 1.341, C3 1.494, C4 1.459
C3: C2 1.494, H15 1.088, H16 1.089, H17 1.090
C4: C2 1.459, N5 1.279, H18 1.093
N5: C4 1.279, C6 1.407
C6: N5 1.407, O7 1.210, C8 1.505
O7: C6 1.210
C8: C6 1.505, N9 1.434, H19 1.092, H20 1.093
N9: C8 1.434, C10 1.354, H21 1.006
C10: N9 1.354, C11 1.508, O12 1.220
C11: C10 1.508, H22 1.088, H23 1.088, H24 1.088
O12: C10 1.220

Double bonds: C1=C2, C4=N5, C6=O7, C10=O12

SMILES: C=C(C)/C=N/C(=O)CNC(C)=O


Positions:
C1 -0.785 -1.154 1.217
C2 0.113 -0.386 0.288
C3 0.092 -0.474 -1.055
C4 -0.851 -1.286 -1.885
C5 -1.945 -0.403 -2.479
O6 -2.748 0.192 -1.476
C7 1.064 0.491 0.956
C8 1.285 0.753 2.277
C9 2.345 1.712 2.331
C10 2.687 1.960 1.045
O11 1.922 1.229 0.192
H12 -1.528 -1.730 0.677
H13 -0.200 -1.834 1.838
H14 -1.312 -0.474 1.886
H15 0.796 0.143 -1.602
H16 -0.304 -1.756 -2.705
H17 -1.320 -2.080 -1.307
H18 -2.620 -0.999 -3.091
H19 -1.496 0.363 -3.120
H20 -2.157 0.663 -0.883
H21 0.757 0.316 3.105
H22 2.787 2.155 3.205
H23 3.419 2.598 0.586

Bonds of each atom but hydrogen, with their lengths:
C1: C2 1.503, H12 1.084, H13 1.091, H14 1.090
C2: C1 1.503, C3 1.346, C7 1.456
C3: C2 1.346, C4 1.496, H15 1.084
C4: C3 1.496, C5 1.526, H16 1.092, H17 1.088
C5: C4 1.526, O6 1.416, H18 1.089, H19 1.095
O6: C5 1.416, H20 0.961
C7: C2 1.456, C8 1.365, O11 1.365
C8: C7 1.365, C9 1.430, H21 1.075
C9: C8 1.430, C10 1.354, H22 1.075
C10: C9 1.354, O11 1.359, H23 1.074
O11: C7 1.365, C10 1.359

Double bond: C2=C3
Aromatic bonds: C7:C8, C7:O11, C8:C9, C9:C10, C10:O11

SMILES: C/C(=C\CCO)c1ccco1